**Enthalpies of homolysis (calculated, isolated molecules, 298.15 K, some bonds left out, ±2 kJ/mol)**

CC(=O)NN1CCOCC1

bond: radicals formed, enthalpy of homolysis (kJ/mol)
- C-C: [CH3] + O=[C]NN1CCOCC1, 367
- C-N: C[C]=O + [NH]N1CCOCC1, 319
- N-N: CC([NH])=O + C1COCC[N]1, 300
- C-H: [CH2]C(=O)NN1CCOCC1 + [H], 411
- N-H: CC(=O)[N]N1CCOCC1 + [H], 354
- C-H: CC(=O)NN1[CH]COCC1 + [H], 398
- C-H: CC(=O)NN1C[CH]OCC1 + [H], 410

O=C(Cl)Cc1ccco1

- C-Cl: O=[C]Cc1ccco1 + [Cl], 352
- C-C: O=[C]Cl + [CH2]c1ccco1, 291
- C-C: [CH2]C(=O)Cl + [c]1ccco1, 443
- C-H: O=C(Cl)[CH]c1ccco1 + [H], 345
- C-H: O=C(Cl)Cc1[c]cco1 + [H], 503
- C-H: O=C(Cl)Cc1c[c]co1 + [H], 503
- C-H: O=C(Cl)Cc1cc[c]o1 + [H], 503

C#Cc1cc(OC(C)=O)n[nH]1

- C-C: [C]#C + CC(=O)Oc1c[c][nH]n1, 611
- C-O: C#Cc1c[c]n[nH]1 + CC([O])=O, 435
- C-O: C#Cc1cc([O])n[nH]1 + C[C]=O, 314
- C-C: C#Cc1cc(O[C]=O)n[nH]1 + [CH3], 395
- C-H: C#Cc1[c]c(OC(C)=O)n[nH]1 + [H], 510
- C-H: C#Cc1cc(OC([CH2])=O)n[nH]1 + [H], 411
- N-H: C#CC1=CC(OC(C)=O)=N[N]1 + [H], 420

C=Cc1ccnc(Cl)c1

- C-C: [CH]=C + Clc1c[c]ccn1, 486
- C-Cl: C=Cc1c[c]ncc1 + [Cl], 389
- C-H: [CH]=Cc1ccnc(Cl)c1 + [H], 465
- C-H: C=[C]c1ccnc(Cl)c1 + [H], 435
- C-H: C=Cc1[c]cnc(Cl)c1 + [H], 476
- C-H: C=Cc1c[c]nc(Cl)c1 + [H], 454
- C-H: C=Cc1[c]c(Cl)ncc1 + [H], 477

CCC(N)C(N)=O

- C-C: [CH3] + [CH2]C(N)C(N)=O, 376
- C-C: [CH2]C + N[CH]C(N)=O, 303
- C-N: CC[CH]C(N)=O + [NH2], 345
- C-C: CC[CH]N + N[C]=O, 344
- C-N: CCC(N)[C]=O + [NH2], 416
- C-H: [CH2]CC(N)C(N)=O + [H], 421
- C-H: C[CH]C(N)C(N)=O + [H], 411
- C-H: CC[C](N)C(N)=O + [H], 344
- N-H: CCC([NH])C(N)=O + [H], 418
- N-H: CCC(N)C([NH])=O + [H], 475

Nc1ccc(C2OC2CC(=O)O)cc1

- C-N: [NH2] + O=C(O)CC1OC1c1cc[c]cc1, 437
- C-C: Nc1cc[c]cc1 + O=C(O)CC1[CH]O1, 465
- C-C: Nc1ccc(C2[CH]O2)cc1 + [CH2]C(=O)O, 382
- C-C: [CH2]C1OC1c1ccc(N)cc1 + O=[C]O, 374
- C-O: Nc1ccc(C2OC2C[C]=O)cc1 + [OH], 459
- N-H: [NH]c1ccc(C2OC2CC(=O)O)cc1 + [H], 380
- C-H: Nc1[c]cc(C2OC2CC(=O)O)cc1 + [H], 474
- C-H: Nc1c[c]c(C2OC2CC(=O)O)cc1 + [H], 473
- C-H: Nc1ccc([C]2OC2CC(=O)O)cc1 + [H], 404
- C-H: Nc1ccc(C2O[C]2CC(=O)O)cc1 + [H], 433
- C-H: Nc1ccc(C2OC2[CH]C(=O)O)cc1 + [H], 385
- O-H: Nc1ccc(C2OC2CC([O])=O)cc1 + [H], 461

CC#CCN=NC

- C-C: [CH3] + [C]#CCN=NC, 528
- C-C: [C]#CC + [CH2]N=NC, 461
- C-N: [CH2]C#CC + CN=[N], 169
- C-N: CC#CCN=[N] + [CH3], 223
- C-H: [CH2]C#CCN=NC + [H], 381
- C-H: CC#C[CH]N=NC + [H], 332
- C-H: [CH2]N=NCC#CC + [H], 372

CS(=O)(=O)c1cocc1S

- C-S: [CH3] + O=[S](=O)c1cocc1S, 312
- C-S: C[S](=O)=O + Sc1[c]coc1, 381
- C-S: CS(=O)(=O)c1[c]coc1 + [SH], 406
- C-H: [CH2]S(=O)(=O)c1cocc1S + [H], 438
- C-H: CS(=O)(=O)c1[c]occ1S + [H], 509
- C-H: CS(=O)(=O)c1co[c]c1S + [H], 509
- S-H: CS(=O)(=O)c1cocc1[S] + [H], 339